Calculated bonds broken and formed (gas phase, 298.15 K, bond dissociation enthalpies in kJ/mol, ±2 kJ/mol):

Cc1ccc(C(=O)OO)o1 + N -> CN + O=C(OO)c1ccco1
Broken: C-C in Cc1ccc(C(=O)OO)o1 478.5, N-H in N 448.6
Formed: C-N in CN 352.4, C-H in O=C(OO)c1ccco1 503.5
ΔH = 927.1 - 855.9 = 71.2 kJ/mol